Calculated reaction enthalpies from bond strengths (isolated molecules, 298.15 K, bond dissociation enthalpies in kcal/mol, from a machine-learned potential, ±0.6 kcal/mol)

CS(=O)(=O)C(=O)CC(=O)C(F)(F)F + hydrogen peroxide, OO -> O=C(O)C(F)(F)F + CS(=O)(=O)C(=O)CO
Broken: C-C in CS(=O)(=O)C(=O)CC(=O)C(F)(F)F 77.6, O-O in hydrogen peroxide, OO 50.1
Formed: C-O in O=C(O)C(F)(F)F 109.4, C-O in CS(=O)(=O)C(=O)CO 86.8
ΔH = 127.7 - 196.2 = -68.5 kcal/mol

CS(=O)(=O)C(=O)CC(=O)C(F)F + hydrogen peroxide, OO -> O=C(O)C(F)F + CS(=O)(=O)C(=O)CO
Broken: C-C in CS(=O)(=O)C(=O)CC(=O)C(F)F 77.6, O-O in hydrogen peroxide, OO 50.1
Formed: C-O in O=C(O)C(F)F 108.6, C-O in CS(=O)(=O)C(=O)CO 86.8
ΔH = 127.7 - 195.4 = -67.7 kcal/mol

CS(=O)(=O)C(=O)CC(=O)Cl + ammonia, N -> CS(N)(=O)=O + O=CCC(=O)Cl
Broken: S-C in CS(=O)(=O)C(=O)CC(=O)Cl 57.9, N-H in ammonia, N 107.2
Formed: S-N in CS(N)(=O)=O 78.4, C-H in O=CCC(=O)Cl 90.1
ΔH = 165.1 - 168.5 = -3.4 kcal/mol

CSC(=O)CC(N)=O + water, O -> NC(=O)CO + CSC=O
Broken: C-C in CSC(=O)CC(N)=O 80.3, O-H in water, O 118.6
Formed: C-O in NC(=O)CO 92.2, C-H in CSC=O 88.3
ΔH = 198.9 - 180.5 = 18.4 kcal/mol